## Computed enthalpies of homolysis of O=C1CCCN1C1CC1 (gas phase, 298.15 K, ±0.02 eV)

bond  radicals formed          enthalpy of homolysis (eV)
C-N   O=C1CCC[N]1 + [CH]1CC1   4.456
C-H   O=C1[CH]CCN1C1CC1 + [H]  4.121
C-H   O=C1C[CH]CN1C1CC1 + [H]  4.262
C-H   O=C1CC[CH]N1C1CC1 + [H]  4.030
C-H   O=C1CCCN1[C]1CC1 + [H]   4.389
C-H   O=C1CCCN1C1[CH]C1 + [H]  4.752